Distorted molecules: calculated positions (Å) and forces (eV/Å, ±0.009); atoms in the order of the SMILES, hydrogens last

O=C(Cc1ccncc1)c1ccc(F)cc1

Energy above the relaxed shape: 1.463 eV

O1: at (1.190, -0.980, -2.365); force (-0.012, 0.019, 0.036)
C2: at (0.625, -0.197, -1.627); force (0.025, -0.018, -0.026)
C3: at (1.402, 0.945, -0.994); force (-0.052, 0.117, -0.006)
C4: at (1.710, 0.661, 0.454); force (-0.263, 0.354, -0.922)
C5: at (2.238, -0.567, 0.847); force (-1.487, 2.225, -4.457)
C6: at (2.431, -0.595, 2.126); force (4.660, -10.721, 3.871)
N7: at (2.303, 0.119, 3.152); force (-1.180, 3.686, 1.632)
C8: at (1.800, 1.294, 2.767); force (-0.448, 1.436, 0.732)
C9: at (1.490, 1.607, 1.449); force (-0.044, 0.124, 0.032)
C10: at (-0.819, -0.359, -1.300); force (-0.021, -0.007, 0.005)
C11: at (-1.514, -1.420, -1.888); force (0.027, 0.008, 0.005)
C12: at (-2.855, -1.625, -1.615); force (-0.029, 0.007, 0.010)
C13: at (-3.490, -0.753, -0.744); force (-0.005, -0.015, -0.013)
F14: at (-4.787, -0.946, -0.474); force (0.011, 0.006, 0.000)
C15: at (-2.837, 0.307, -0.143); force (0.019, 0.008, 0.018)
C16: at (-1.490, 0.499, -0.427); force (-0.009, -0.013, -0.017)
H17: at (2.329, 1.034, -1.558); force (-0.001, -0.007, 0.009)
H18: at (0.854, 1.882, -1.083); force (-0.016, 0.023, -0.031)
H19: at (2.432, -1.342, 0.119); force (0.107, -0.127, 0.412)
H20: at (2.921, -1.734, 2.513); force (-1.255, 2.816, -1.249)
H21: at (1.634, 2.020, 3.552); force (-0.045, 0.106, -0.056)
H22: at (1.084, 2.582, 1.207); force (0.018, -0.032, 0.019)
H23: at (-0.979, -2.077, -2.557); force (0.003, -0.003, -0.006)
H24: at (-3.411, -2.438, -2.056); force (0.004, 0.001, -0.003)
H25: at (-3.373, 0.954, 0.534); force (-0.003, 0.000, -0.005)
H26: at (-0.969, 1.316, 0.048); force (-0.003, 0.005, 0.005)

Bond to hydrogen, length, relaxed length, force on H away from its neighbour:
C3–H17 1.089 1.089 -0.006
C3–H18 1.089 1.089 0.030
C5–H19 1.081 1.081 -0.167
C6–H20 1.299 1.082 -3.315
C8–H21 1.082 1.082 0.037
C9–H22 1.084 1.084 -0.040
C11–H23 1.080 1.080 0.007
C12–H24 1.079 1.079 -0.002
C15–H25 1.079 1.079 -0.002
C16–H26 1.079 1.079 0.005

Cc1ccc([C@@H]2CC[C@H]2C#N)cc1

Energy above the relaxed shape: 2.017 eV

C1: at (1.812, -0.829, -3.822); force (-2.304, 3.318, -0.154)
C2: at (1.088, -0.618, -2.416); force (2.083, -0.293, -3.418)
C3: at (-0.278, -0.774, -2.290); force (-0.583, -0.068, -0.927)
C4: at (-0.810, -0.597, -1.035); force (-0.089, 0.358, 1.870)
C5: at (0.035, -0.245, 0.117); force (-4.482, -1.485, -2.329)
C6: at (-0.668, -0.077, 1.451); force (0.549, -5.110, -0.414)
C7: at (-2.201, 0.252, 1.613); force (1.028, -0.470, -0.369)
C8: at (-1.731, 1.049, 2.830); force (-2.179, 0.884, 2.909)
C9: at (-0.323, 1.023, 2.317); force (1.883, 5.521, -0.203)
C10: at (0.849, 1.039, 3.241); force (-9.920, 0.704, -7.818)
N11: at (1.677, 0.875, 3.913); force (8.971, -1.402, 7.227)
C12: at (1.354, -0.186, -0.142); force (0.574, 1.934, 3.923)
C13: at (1.895, -0.251, -1.366); force (-0.513, -1.067, -1.099)
H14: at (1.099, -0.474, -4.673); force (0.982, -0.642, 1.455)
H15: at (2.665, -0.104, -3.910); force (-0.457, -1.145, 0.217)
H16: at (2.031, -1.834, -4.049); force (0.635, -1.089, 0.048)
H17: at (-0.907, -0.971, -3.215); force (0.801, 0.101, 1.472)
H18: at (-1.885, -0.745, -0.908); force (0.287, 0.224, 0.154)
H19: at (-0.499, -1.051, 2.085); force (-0.232, 1.420, -1.154)
H20: at (-2.452, 0.902, 0.790); force (-0.451, 0.324, -0.130)
H21: at (-2.952, -0.553, 1.729); force (0.689, 0.434, -0.076)
H22: at (-1.785, 0.484, 3.824); force (-0.159, 0.537, -1.437)
H23: at (-2.276, 2.038, 2.986); force (1.023, -1.132, -0.080)
H24: at (-0.185, 1.988, 1.636); force (-0.189, -1.744, 1.233)
H25: at (1.904, 0.146, 0.743); force (0.642, -0.323, -0.442)
H26: at (2.930, -0.155, -1.457); force (1.410, 0.212, -0.460)

Bond to hydrogen, length, relaxed length, force on H away from its neighbour:
C1–H14 1.166 1.088 -1.859
C1–H15 1.123 1.089 -1.103
C1–H16 1.053 1.090 1.161
C3–H17 1.136 1.082 -1.660
C4–H18 1.093 1.082 -0.295
C6–H19 1.174 1.094 -1.834
C7–H20 1.078 1.089 0.399
C7–H21 1.107 1.086 -0.791
C8–H22 1.145 1.088 -1.505
C8–H23 1.140 1.084 -1.482
C9–H24 1.189 1.090 -2.143
C12–H25 1.094 1.083 -0.133
C13–H26 1.043 1.083 1.458